## Geometry and vibrations, computed (gas phase, Å, at the energy minimum)

### NS(=O)(=O)c1cc(C(F)(F)F)ncc1/C(O)=N/O, C7H6F3N3O4S

Frequencies (harmonic, cm-1): 24, 48, 56, 97, 110, 123, 144, 156, 208, 232, 250, 262, 267, 294, 314, 330, 364, 402, 414, 441, 456, 480, 496, 530, 544, 548, 559, 599, 604, 678, 704, 714, 741, 792, 818, 876, 915, 940, 959, 974, 1071, 1090, 1129, 1140, 1205, 1212, 1216, 1257, 1268, 1298, 1332, 1359, 1402, 1423, 1475, 1535, 1566, 1598, 1640, 1709, 3200, 3236, 3549, 3678, 3714, 3858
Zero-point energy: 398.5 kJ/mol
Entropy at 298.15 K (vibrations below 60 cm^-1 counted as 60): 543.6 J/(mol K)
Rotational constants (GHz): 0.602, 0.250, 0.193

24
C7H6F3N3O4S
N -1.9344 -1.6345 1.4725
S -2.1244 -0.2947 0.5705
O -3.0821 -0.6266 -0.4311
O -2.2667 0.8635 1.3864
C -0.5461 -0.1467 -0.2368
C -0.4822 -0.5020 -1.5777
C 0.7194 -0.3088 -2.2403
C 0.8723 -0.6647 -3.7022
F 1.8214 -1.5831 -3.8757
F -0.2646 -1.1578 -4.2012
F 1.2025 0.4029 -4.4254
N 1.8130 0.1967 -1.6768
C 1.7374 0.5278 -0.3934
C 0.5841 0.3829 0.3857
C 0.6486 0.8084 1.7944
O 0.1647 -0.0380 2.7186
N 1.2064 1.9282 2.0625
O 1.2144 2.0993 3.4624
H -1.6108 -1.4524 2.4101
H -2.7166 -2.2643 1.3839
H -1.3538 -0.8915 -2.0796
H 2.6302 0.9344 0.0610
H 0.2355 0.4227 3.5679
H 1.5318 2.9984 3.5643

### NS(=O)(=O)c1cc(C(F)(F)F)ncc1/C(O)=N\O, C7H6F3N3O4S

Frequencies (harmonic, cm-1): 24, 49, 57, 92, 112, 121, 142, 153, 206, 237, 241, 260, 270, 279, 326, 342, 361, 375, 411, 442, 461, 470, 480, 513, 520, 558, 580, 597, 617, 642, 676, 703, 724, 750, 796, 859, 914, 936, 964, 1005, 1075, 1091, 1130, 1149, 1206, 1213, 1216, 1245, 1264, 1299, 1343, 1397, 1408, 1424, 1431, 1522, 1566, 1599, 1640, 1734, 3203, 3237, 3544, 3673, 3762, 3845
Zero-point energy: 397.6 kJ/mol
Entropy at 298.15 K (vibrations below 60 cm^-1 counted as 60): 545.3 J/(mol K)
Rotational constants (GHz): 0.577, 0.269, 0.208

24
C7H6F3N3O4S
N -0.2008 0.9043 2.8698
S 0.3809 -0.4570 2.1950
O 1.8049 -0.4608 2.1864
O -0.3691 -1.5297 2.7579
C -0.1308 -0.2751 0.5023
C -1.2514 -0.9817 0.0845
C -1.6255 -0.8620 -1.2435
C -2.8332 -1.5948 -1.7842
F -3.7344 -0.7420 -2.2683
F -2.4921 -2.4267 -2.7656
F -3.4287 -2.3150 -0.8295
N -0.9816 -0.1199 -2.1416
C 0.0931 0.5394 -1.7277
C 0.5709 0.5044 -0.4135
C 1.7735 1.2965 -0.0820
O 1.6073 2.2090 0.9063
N 2.9107 1.2406 -0.6511
O 2.9532 0.2543 -1.6453
H 0.4501 1.6753 2.8577
H -0.6660 0.7261 3.7466
H -1.7925 -1.6075 0.7764
H 0.6148 1.1302 -2.4673
H 2.4730 2.6119 1.0519
H 3.8737 0.2803 -1.9151

### NS(=O)(=O)c1cc(C(F)F)n[nH]1, C4H5F2N3O2S

Frequencies (harmonic, cm-1): 24, 50, 80, 106, 160, 204, 292, 303, 328, 419, 428, 459, 478, 521, 534, 597, 613, 654, 698, 736, 805, 844, 894, 998, 1021, 1081, 1096, 1115, 1148, 1203, 1209, 1293, 1358, 1379, 1436, 1446, 1486, 1508, 1581, 1592, 3128, 3282, 3546, 3647, 3670
Zero-point energy: 295.8 kJ/mol
Entropy at 298.15 K (vibrations below 60 cm^-1 counted as 60): 440.9 J/(mol K)
Rotational constants (GHz): 2.033, 0.407, 0.389

17
C4H5F2N3O2S
N 0.0839 -2.9287 -0.9237
S 1.0149 -1.6607 -1.3246
O 0.8082 -1.4330 -2.7162
O 2.2875 -1.9039 -0.7472
C 0.3447 -0.2451 -0.5434
C 0.3745 0.2068 0.7561
C -0.3763 1.3954 0.7077
C -0.7032 2.3338 1.8127
F -1.4425 1.7024 2.7637
F 0.4322 2.7558 2.4252
N -0.8262 1.6578 -0.5178
N -0.3829 0.6440 -1.2593
H -0.8612 -2.8882 -1.2735
H 0.1676 -3.2172 0.0391
H 0.8726 -0.2377 1.5979
H -1.2568 3.1994 1.4570
H -0.5369 0.6190 -2.2535

### NS(=O)(=O)c1cc(/C=N/O)cc([C@@](CF)(OB(O)O)C(=O)O)c1Cl, C10H11BClFN2O8S

Frequencies (harmonic, cm-1): 25, 38, 47, 50, 62, 68, 82, 84, 95, 102, 132, 138, 145, 175, 185, 208, 233, 247, 260, 270, 286, 295, 316, 328, 342, 353, 374, 388, 424, 424, 465, 475, 488, 490, 514, 547, 550, 560, 569, 596, 609, 622, 640, 644, 664, 686, 742, 750, 766, 803, 869, 889, 916, 941, 957, 966, 990, 1006, 1029, 1033, 1055, 1067, 1091, 1107, 1141, 1188, 1201, 1211, 1218, 1257, 1277, 1295, 1306, 1330, 1401, 1419, 1425, 1431, 1442, 1452, 1468, 1478, 1515, 1590, 1606, 1645, 1680, 1810, 3073, 3130, 3139, 3206, 3237, 3534, 3654, 3757, 3837, 3873, 3885
Zero-point energy: 624.3 kJ/mol
Entropy at 298.15 K (vibrations below 60 cm^-1 counted as 60): 690.6 J/(mol K)
Rotational constants (GHz): 0.219, 0.195, 0.135

35
C10H11BClFN2O8S
N -4.0894 0.5089 1.0119
S -3.6846 -0.7604 0.0757
O -4.4104 -0.6001 -1.1392
O -3.8070 -1.9252 0.8799
C -1.9674 -0.5625 -0.3516
C -1.6625 -0.4619 -1.7045
C -0.3428 -0.3289 -2.1174
C -0.0533 -0.2405 -3.5489
N 1.1532 -0.1631 -3.9595
O 1.1924 -0.0861 -5.3498
C 0.6702 -0.2707 -1.1594
C 0.3911 -0.3596 0.1957
C 1.5019 -0.2797 1.2344
C 2.9075 -0.2065 0.6299
F 3.0836 1.0019 -0.0079
O 1.3780 0.7930 2.1360
B 0.9319 2.0599 1.8639
O 1.0303 2.9904 2.8568
O 0.3683 2.4037 0.6750
C 1.5369 -1.5978 2.0238
O 1.4553 -2.6661 1.4804
O 1.7761 -1.4356 3.3285
C -0.9434 -0.5224 0.5920
Cl -1.3105 -0.6576 2.2766
H -4.0728 1.3899 0.5197
H -3.6124 0.5224 1.9020
H -2.4717 -0.4958 -2.4202
H -0.8784 -0.2458 -4.2562
H 2.1336 -0.0408 -5.5334
H 1.6817 -0.1266 -1.5036
H 3.0716 -1.0162 -0.0781
H 3.6317 -0.2620 1.4417
H 1.4444 2.6337 3.6435
H 0.1405 3.3349 0.6626
H 1.8266 -2.3267 3.6996

### NS(=O)(=O)c1cc(C=O)c(S)o1, C5H5NO4S2

Frequencies (harmonic, cm-1): 43, 74, 113, 150, 182, 199, 238, 246, 281, 296, 373, 393, 422, 424, 480, 504, 536, 586, 642, 662, 689, 777, 863, 898, 944, 968, 1018, 1087, 1106, 1157, 1196, 1230, 1262, 1367, 1433, 1449, 1528, 1586, 1598, 1713, 2600, 2977, 3270, 3550, 3670
Zero-point energy: 279.8 kJ/mol
Entropy at 298.15 K (vibrations below 60 cm^-1 counted as 60): 449.3 J/(mol K)
Rotational constants (GHz): 1.600, 0.415, 0.353

17
C5H5NO4S2
N -2.3597 -1.9493 0.6612
S -2.0892 -1.0455 -0.6694
O -3.0339 0.0191 -0.7097
O -1.8934 -1.9499 -1.7490
C -0.5717 -0.2675 -0.3276
C -0.2669 1.0380 -0.1656
C 1.1492 1.0847 0.0576
C 1.9786 2.2515 0.2893
O 3.1834 2.2084 0.4742
C 1.5790 -0.2239 0.0095
S 3.1324 -0.9471 0.1894
O 0.5475 -1.0547 -0.2249
H -3.0818 -1.5712 1.2550
H -2.4667 -2.9279 0.4418
H -0.9617 1.8584 -0.2069
H 1.4523 3.2180 0.2918
H 3.7026 0.2587 0.3834

### NS(=O)(=O)c1cc(C=O)co1, C5H5NO4S

Frequencies (harmonic, cm-1): 43, 104, 109, 136, 191, 223, 268, 326, 365, 392, 448, 495, 508, 538, 612, 636, 669, 762, 830, 879, 897, 942, 995, 1011, 1086, 1115, 1182, 1199, 1229, 1288, 1406, 1434, 1436, 1553, 1587, 1620, 1755, 2949, 3276, 3286, 3552, 3673
Zero-point energy: 281.2 kJ/mol
Entropy at 298.15 K (vibrations below 60 cm^-1 counted as 60): 419.6 J/(mol K)
Rotational constants (GHz): 2.453, 0.554, 0.497

16
C5H5NO4S
N 0.6229 2.2521 -1.7803
S 1.0752 0.6856 -1.7917
O 2.4325 0.5895 -1.3761
O 0.5931 0.1236 -3.0059
C 0.1585 -0.0031 -0.4771
C 0.5697 -0.5623 0.6837
C -0.6328 -0.9788 1.3444
C -0.7624 -1.6402 2.6426
O 0.1806 -1.9181 3.3478
C -1.6599 -0.6313 0.5181
O -1.1997 -0.0359 -0.5992
H 0.2254 2.5419 -2.6604
H 1.3355 2.8665 -1.4179
H 1.5821 -0.6708 1.0273
H -1.7940 -1.8768 2.9527
H -2.7269 -0.7419 0.5921